Geometry, computed (isolated molecules, Å, at the energy minimum)

CS/C(=C\[SiH3])C1CC1, C6H12SSi

20
C6H12SSi
H 2.195 -1.263 -1.687
H 1.426 1.058 -1.262
H 0.621 -0.104 -3.290
C 1.979 0.032 1.650
H -4.083 0.384 0.974
H 0.752 -1.908 -0.773
C -1.572 0.426 -0.022
H 2.637 0.187 0.800
H -2.626 1.938 2.061
H -2.013 0.239 -0.996
Si -2.699 0.598 1.447
C 0.229 -0.444 -2.345
H 2.490 0.343 2.558
H -2.385 -0.413 2.476
C -0.231 0.520 0.027
H -0.791 -0.796 -2.375
H 1.711 -1.018 1.729
S 0.507 1.068 1.536
C 0.687 0.281 -1.114
C 1.165 -1.127 -1.393

Rotational constants (GHz): 1.743, 1.074, 0.726

CCc1cc2cccc(Br)c2[nH]1, C10H10BrN

22
C10H10BrN
N 0.838 -0.377 -0.361
C -0.609 0.985 0.694
C -0.666 3.366 0.408
C 0.400 3.303 -0.506
C 0.042 -1.168 0.445
H 0.782 4.204 -0.964
C -0.853 -0.368 1.102
C 0.963 2.083 -0.821
C -0.072 -3.316 -0.859
H -1.994 2.296 1.708
H -1.091 4.331 0.641
H -1.598 -0.711 1.799
H 1.582 -0.696 -0.954
C 0.463 0.932 -0.225
C 0.224 -2.646 0.482
H 1.245 -2.880 0.793
H -1.098 -3.121 -1.166
H -0.437 -3.044 1.251
Br 2.397 1.936 -2.041
H 0.070 -4.393 -0.791
C -1.174 2.227 1.008
H 0.586 -2.942 -1.643

Rotational constants (GHz): 0.944, 0.498, 0.334

COCc1ccnc(-c2ccc(F)cc2)n1, C12H11FN2O

27
C12H11FN2O
H -1.601 1.532 0.735
H -0.335 -0.448 -5.232
C -0.917 0.372 4.359
H 0.411 1.098 -2.775
C 0.676 -0.480 -1.380
H -0.778 -0.202 -2.898
C 0.709 -0.199 -5.018
H 2.213 -1.851 -2.006
N -0.005 0.056 -0.368
C -0.212 -0.182 3.300
H 0.844 0.880 -5.135
C -2.129 1.779 2.801
F -2.547 1.886 5.107
H -2.877 2.541 2.637
C 0.287 0.010 -2.743
C -1.863 1.344 4.087
H 0.535 -0.941 3.477
H -0.742 0.066 5.380
H 1.353 -0.720 -5.718
C 1.669 -1.427 -1.179
C -1.418 1.216 1.751
H 2.665 -2.522 0.384
C -0.456 0.233 1.989
C 0.301 -0.361 0.864
O 1.073 -0.618 -3.722
N 1.236 -1.272 1.165
C 1.907 -1.789 0.139

Rotational constants (GHz): 1.503, 0.218, 0.191